Bonds broken and formed, calculated (isolated molecules, 298.15 K, bond dissociation enthalpies in kJ/mol, from a machine-learned potential, ±2 kJ/mol):

NC(=O)CC=NCCl + ammonia, N → NCN=CCC(N)=O + hydrogen chloride, Cl; broken C-Cl in NC(=O)CC=NCCl 298.7, N-H in ammonia, N 448.6; formed C-N in NCN=CCC(N)=O 322.1, Cl-H in hydrogen chloride, Cl 431.1; ΔH 747.3 - 753.2 = -5.9 kJ/mol